## Calculated torsional energies (gas phase, the rest relaxed at each angle, atoms numbered as in the SMILES, hydrogens last, ±0.4 kJ/mol)

### N#C/C=C/c1ccc(Cl)cc1

{"c3_c4_c5_c6_angle_degrees": 0, "relative_energy_kj_per_mol": 0}
{"c3_c4_c5_c6_angle_degrees": 30, "relative_energy_kj_per_mol": 2}
{"c3_c4_c5_c6_angle_degrees": 60, "relative_energy_kj_per_mol": 10}
{"c3_c4_c5_c6_angle_degrees": 90, "relative_energy_kj_per_mol": 18}
{"c3_c4_c5_c6_angle_degrees": 120, "relative_energy_kj_per_mol": 10}
{"c3_c4_c5_c6_angle_degrees": 150, "relative_energy_kj_per_mol": 2}
{"c3_c4_c5_c6_angle_degrees": 180, "relative_energy_kj_per_mol": 0}
{"c3_c4_c5_c6_angle_degrees": 210, "relative_energy_kj_per_mol": 2}
{"c3_c4_c5_c6_angle_degrees": 240, "relative_energy_kj_per_mol": 10}
{"c3_c4_c5_c6_angle_degrees": 270, "relative_energy_kj_per_mol": 18}
{"c3_c4_c5_c6_angle_degrees": 300, "relative_energy_kj_per_mol": 10}
{"c3_c4_c5_c6_angle_degrees": 330, "relative_energy_kj_per_mol": 2}

### CC(=O)/C=C/C1CCC1

{"c1_c2_c4_c5_angle_degrees": 0, "relative_energy_kj_per_mol": 0}
{"c1_c2_c4_c5_angle_degrees": 30, "relative_energy_kj_per_mol": 5}
{"c1_c2_c4_c5_angle_degrees": 60, "relative_energy_kj_per_mol": 16}
{"c1_c2_c4_c5_angle_degrees": 90, "relative_energy_kj_per_mol": 26}
{"c1_c2_c4_c5_angle_degrees": 120, "relative_energy_kj_per_mol": 17}
{"c1_c2_c4_c5_angle_degrees": 150, "relative_energy_kj_per_mol": 6}
{"c1_c2_c4_c5_angle_degrees": 180, "relative_energy_kj_per_mol": 2}
{"c1_c2_c4_c5_angle_degrees": 210, "relative_energy_kj_per_mol": 6}
{"c1_c2_c4_c5_angle_degrees": 240, "relative_energy_kj_per_mol": 17}
{"c1_c2_c4_c5_angle_degrees": 270, "relative_energy_kj_per_mol": 26}
{"c1_c2_c4_c5_angle_degrees": 300, "relative_energy_kj_per_mol": 16}
{"c1_c2_c4_c5_angle_degrees": 330, "relative_energy_kj_per_mol": 5}

### O=[N+]([O-])c1ccc(C2CCC2)o1

{"o1_n2_c4_c5_angle_degrees": 0, "relative_energy_kj_per_mol": 0}
{"o1_n2_c4_c5_angle_degrees": 30, "relative_energy_kj_per_mol": 5}
{"o1_n2_c4_c5_angle_degrees": 60, "relative_energy_kj_per_mol": 20}
{"o1_n2_c4_c5_angle_degrees": 90, "relative_energy_kj_per_mol": 33}
{"o1_n2_c4_c5_angle_degrees": 120, "relative_energy_kj_per_mol": 19}
{"o1_n2_c4_c5_angle_degrees": 150, "relative_energy_kj_per_mol": 5}
{"o1_n2_c4_c5_angle_degrees": 180, "relative_energy_kj_per_mol": 0}
{"o1_n2_c4_c5_angle_degrees": 210, "relative_energy_kj_per_mol": 5}
{"o1_n2_c4_c5_angle_degrees": 240, "relative_energy_kj_per_mol": 19}
{"o1_n2_c4_c5_angle_degrees": 270, "relative_energy_kj_per_mol": 33}
{"o1_n2_c4_c5_angle_degrees": 300, "relative_energy_kj_per_mol": 20}
{"o1_n2_c4_c5_angle_degrees": 330, "relative_energy_kj_per_mol": 5}